Vibrations of COCC(=O)/C=C\[C@@H](O)CC#N, C8H11NO3 (computed, isolated molecules, harmonic)

Harmonic vibrations (cm^-1): 24, 36, 68, 86, 110, 121, 150, 186, 229, 261, 300, 321, 374, 382, 442, 474, 497, 557, 616, 634, 725, 764, 827, 899, 953, 1009, 1021, 1025, 1053, 1078, 1118, 1155, 1189, 1199, 1225, 1244, 1252, 1263, 1286, 1345, 1362, 1397, 1426, 1459, 1476, 1480, 1495, 1502, 1518, 1659, 1728, 2299, 2992, 3005, 3024, 3031, 3065, 3073, 3130, 3152, 3154, 3220, 3724
Zero-point energy: 483.7 kJ/mol
Entropy at 298.15 K (vibrations below 60 cm^-1 counted as 60): 480.5 J/(mol K)
Rotational constants (GHz): 1.663, 0.421, 0.356